Bond dissociation enthalpies (calculated, gas phase, 298.15 K, from a machine-learned potential, ±0.5 kcal/mol)

O=c1cc[nH]cc1:

bond: radicals formed; bond dissociation enthalpy (kcal/mol)
N-H: O=C1C=C[N]C=C1 + [H]; 91.1
C-H: O=c1c[c][nH]cc1 + [H]; 111.9
C-H: O=c1[c]c[nH]cc1 + [H]; 115.9

O=c1ccn(Br)cc1:

Br-N: O=C1C=C[N]C=C1 + [Br]; 33.2
C-H: O=c1c[c]n(Br)cc1 + [H]; 112.3
C-H: O=c1[c]cn(Br)cc1 + [H]; 115.4

O=c1ccn(F)cc1:

F-N: O=C1C=C[N]C=C1 + [F]; 50.3
C-H: O=c1c[c]n(F)cc1 + [H]; 112.3
C-H: O=c1[c]cn(F)cc1 + [H]; 116.1